Computed acidities (gas phase, 298.15 K, machine-learned potential, ±0.5 kcal/mol)

**CC(=O)CC(N)COC(C)=O**

ion formed,atom,deprotonation enthalpy (kcal/mol)
CC(=O)[CH-]C(N)COC(C)=O,C,357.6
[CH2-]C(=O)CC(N)COC(C)=O,C,360.5
[CH2-]C(=O)OCC(N)CC(C)=O,C,364.2
CC(=O)CC([NH-])COC(C)=O,N,380.0

**SC1COC(c2ccccc2)C1**

ion formed,atom,deprotonation enthalpy (kcal/mol)
[S-]C1COC(c2ccccc2)C1,S,344.7

**C=CC=NC[N+](=O)[O-]**

ion formed,atom,deprotonation enthalpy (kcal/mol)
C=CC=N[CH-][N+](=O)[O-],C,336.7